**Calculated reaction thermochemistry (gas phase, 298.15 K, ±0.5 to 1.1 kcal/mol)**

reaction,ΔH (kcal/mol),ΔG (kcal/mol),log10 K
CC(C)(C)CP(=O)(O)O + C ⇌ CC(C)(C)C + CP(=O)(O)O,-0.2,-1.3,0.9
CC(C)(C)CP(=O)(O)O + ClCl ⇌ CC(C)(C)C(Cl)P(=O)(O)O + Cl,-25.1,-23.7,17.4
O=C(CF)c1cccc(S)c1 + O[N+](=O)[O-] ⇌ O=C(CF)c1cc(S)ccc1[N+](=O)[O-] + O,-27.1,-24.9,18.3
O=C(CF)c1cccc(S)c1 + C ⇌ Cc1cccc(S)c1 + O=CCF,8.8,5.4,-4.0
CCCC(=O)N(C)Cc1ccco1 + ClCl ⇌ CCCC(=O)N(C)Cc1occc1Cl + Cl,-26.4,-25.7,18.8
CCCC(=O)N(C)Cc1ccco1 + ClCl ⇌ CCCC(=O)N(C)C(Cl)c1ccco1 + Cl,-28.7,-28.3,20.7
ClC1COOC1 + ClCl ⇌ ClC1COOC1Cl + Cl,-30.1,-29.9,21.9
ClC1COOC1 + ClCl ⇌ ClC1(Cl)COOC1 + Cl,-25.8,-24.7,18.1
c1cc(COc2ccncc2OCc2nnno2)ccn1 + ClCl ⇌ Clc1cnccc1COc1ccncc1OCc1nnno1 + Cl,-27.5,-26.9,19.7
c1cc(COc2ccncc2OCc2nnno2)ccn1 + ClCl ⇌ ClC(Oc1cnccc1OCc1ccncc1)c1nnno1 + Cl,-27.6,-27.4,20.1
CC(=O)c1ccc2ccc(C3CC3)cc2n1 + ClCl ⇌ O=C(CCl)c1ccc2ccc(C3CC3)cc2n1 + Cl,-24.5,-23.8,17.5
CC(=O)c1ccc2ccc(C3CC3)cc2n1 + ClCl ⇌ CC(=O)c1nc2cc(C3CC3)ccc2cc1Cl + Cl,-23.0,-22.5,16.5